Heats of reaction, computed (gas phase, 298.15 K, from a machine-learned potential, ±0.04 eV):

reaction	reaction enthalpy (eV)
O=Cc1cc2cccc(CO)c2[nH]1 + OO → O=C(O)c1cc2cccc(CO)c2[nH]1 + O	-3.739
O=Cc1cc2cccc(CO)c2[nH]1 + NO → OCc1cccc2cc(C=NO)[nH]c12 + O	-0.545
O=Cc1cc2cccc(Cc3ccccc3)c2[nH]1 + CN → CN=Cc1cc2cccc(Cc3ccccc3)c2[nH]1 + O	-0.246
O=Cc1cc2cccc(Cc3ccccc3)c2[nH]1 + O → OC(O)c1cc2cccc(Cc3ccccc3)c2[nH]1	-0.071
O=Cc1cccc2cc(Br)[nH]c12 + O[N+](=O)[O-] → O=Cc1cc([N+](=O)[O-])cc2cc(Br)[nH]c12 + O	-1.319
O=Cc1cccc2cc(Br)[nH]c12 + [H][H] → OCc1cccc2cc(Br)[nH]c12	-0.507